Distorted molecules: computed positions (Å) and forces (eV/Å, ±0.009); atoms in the order of the SMILES, hydrogens last

## N[C@@H](CC(=O)O)Cc1ccc(Cl)cc1

Energy above the relaxed shape: 0.896 eV

atom x y z Fx Fy Fz
N1 -0.679 -1.284 0.946 -0.049 -7.336 2.264
C2 -0.532 -1.279 -0.460 0.042 1.577 -1.431
C3 -1.690 -2.013 -1.135 -0.012 -0.049 0.169
C4 -3.074 -1.479 -0.794 -0.034 0.028 0.099
O5 -3.944 -1.365 -1.614 -0.012 -0.002 -0.040
O6 -3.274 -1.163 0.493 -0.130 -0.136 -0.093
C7 -0.561 0.219 -0.776 0.098 0.262 -0.943
C8 0.609 0.948 -0.177 0.022 -0.009 -0.040
C9 1.884 0.818 -0.733 -0.033 -0.010 -0.008
C10 2.985 1.440 -0.162 0.006 0.008 0.015
C11 2.810 2.203 0.987 0.021 -0.012 -0.002
Cl12 4.179 2.972 1.714 -0.001 0.010 -0.005
C13 1.556 2.357 1.558 -0.048 -0.021 -0.023
C14 0.462 1.726 0.969 0.057 0.031 -0.001
H15 0.015 -0.858 1.477 1.528 1.595 0.528
H16 -0.375 -2.422 1.242 -1.508 3.806 -0.699
H17 0.404 -1.688 -0.855 0.044 -0.079 0.235
H18 -1.590 -1.972 -2.217 0.049 0.021 0.015
H19 -1.668 -3.067 -0.844 -0.001 0.004 0.014
H20 -2.418 -1.264 0.970 -0.046 0.197 -0.031
H21 -0.561 0.335 -1.861 0.011 0.156 -0.046
H22 -1.493 0.646 -0.402 -0.001 -0.058 -0.007
H23 2.018 0.228 -1.632 0.000 0.012 0.013
H24 3.968 1.342 -0.596 0.009 0.000 -0.003
H25 1.437 2.961 2.444 0.002 0.007 0.011
H26 -0.519 1.849 1.408 -0.018 -0.002 0.009

## c1coc(-c2cccnc2-c2ccncc2)c1

Energy above the relaxed shape: 10.516 eV

atom x y z Fx Fy Fz
C1 3.090 -0.395 -1.605 -8.493 4.890 0.059
C2 3.175 -1.536 -1.221 -1.419 -14.163 2.384
O3 1.846 -2.044 -0.716 2.245 1.594 -0.945
C4 1.048 -0.920 -0.721 1.812 -1.331 -1.523
C5 -0.317 -1.260 -0.349 3.149 0.974 0.246
C6 -0.849 -2.490 -0.537 -4.357 -0.522 0.534
C7 -2.358 -2.580 -0.141 14.351 -15.475 -7.601
C8 -2.950 -1.659 0.272 -9.452 9.002 4.330
N9 -2.473 -0.497 0.449 5.418 5.363 1.800
C10 -0.950 -0.298 0.343 -9.279 1.743 -0.234
C11 -0.670 1.112 0.723 -2.866 0.831 -4.145
C12 0.351 1.271 1.481 9.055 -1.155 6.443
C13 0.891 2.500 1.991 -3.829 1.454 -3.006
N14 0.087 3.822 1.482 5.688 -3.732 5.609
C15 -1.054 3.492 1.014 -0.289 4.723 -4.929
C16 -1.241 2.384 0.276 -5.344 -7.338 -1.128
C17 1.737 0.124 -1.289 0.327 -1.564 0.916
H18 3.766 0.204 -1.722 7.385 6.161 -2.364
H19 3.744 -2.505 -1.494 -0.354 2.280 1.008
H20 -0.293 -3.281 -1.051 -0.497 0.269 0.387
H21 -2.604 -3.621 -0.341 -1.101 0.444 0.336
H22 -4.000 -1.823 0.403 -0.874 0.615 0.417
H23 1.094 0.139 1.797 -2.365 3.570 -0.712
H24 1.765 2.525 2.631 -0.141 0.562 -0.319
H25 -1.371 4.475 0.450 -0.900 -1.671 1.478
H26 -2.257 2.100 -0.341 2.531 1.533 1.293
H27 1.476 1.141 -1.249 -0.404 0.947 -0.335